Computed electron affinities of radicals (isolated molecules, 298.15 K, ±0.02 eV)

radical: anion; electron affinity (eV)
- CS(=O)(=O)C1C[C](O)C(=O)O1: CS(=O)(=O)C1C[C-](O)C(=O)O1; 1.935
- CS(=O)(=O)[C]1CCC(=O)O1: CS(=O)(=O)[C-]1CCC(=O)O1; 2.202
- CSC1C[C](Br)C(=O)O1: CSC1C[C-](Br)C(=O)O1; 2.233
- CS(=O)(=O)C1C[CH]C(=O)O1: CS(=O)(=O)C1C[CH-]C(=O)O1; 2.437
- CS(=O)(=O)[C]1CC(O)C(=O)O1: CS(=O)(=O)[C-]1CC(O)C(=O)O1; 2.498
- CS(=O)(=O)[C]1CC(Cl)C(=O)O1: CS(=O)(=O)[C-]1CC(Cl)C(=O)O1; 2.578
- CS(=O)(=O)C1C[C](Cl)C(=O)O1: CS(=O)(=O)C1C[C-](Cl)C(=O)O1; 2.599
- CS(=O)(=O)[C]1CC(S(C)(=O)=O)C(=O)O1: CS(=O)(=O)[C-]1CC(S(C)(=O)=O)C(=O)O1; 2.644
- [CH2]S(=O)(=O)C1CCC(=O)O1: [CH2-]S(=O)(=O)C1CCC(=O)O1; 2.708
- [CH2]S(=O)(=O)C1CC(c2ccccc2)OC1=O: [CH2-]S(=O)(=O)C1CC(c2ccccc2)OC1=O; 2.715
- [CH2]S(=O)(=O)C1CC(CO)OC1=O: [CH2-]S(=O)(=O)C1CC(CO)OC1=O; 2.721
- [CH2]S(=O)(=O)C1CC(F)OC1=O: [CH2-]S(=O)(=O)C1CC(F)OC1=O; 2.853
- [CH2]S(=O)(=O)C1CC(Cl)OC1=O: [CH2-]S(=O)(=O)C1CC(Cl)OC1=O; 2.871
- [CH2]S(=O)(=O)C1CC(S)OC1=O: [CH2-]S(=O)(=O)C1CC(S)OC1=O; 2.871
- [CH2]S(=O)(=O)C1CC(Cl)C(=O)O1: [CH2-]S(=O)(=O)C1CC(Cl)C(=O)O1; 2.945
- [CH2]S(=O)(=O)C1CC(O)OC1=O: [CH2-]S(=O)(=O)C1CC(O)OC1=O; 2.950
- [CH2]S(=O)(=O)C1CC(S(C)(=O)=O)OC1=O: [CH2-]S(=O)(=O)C1CC(S(C)(=O)=O)OC1=O; 2.960
- CS(=O)(=O)C1CC(C[O])OC1=O: CS(=O)(=O)C1CC(C[O-])OC1=O; 2.961
- [CH2]S(=O)(=O)C1CC(O)C(=O)O1: [CH2-]S(=O)(=O)C1CC(O)C(=O)O1; 2.990
- [CH2]S(=O)(=O)C1CC(S(C)(=O)=O)C(=O)O1: [CH2-]S(=O)(=O)C1CC(S(C)(=O)=O)C(=O)O1; 3.054
- CS(=O)(=O)[C]1CC(c2ccccc2)OC1=O: CS(=O)(=O)[C-]1CC(c2ccccc2)OC1=O; 3.122
- CS(=O)(=O)C1CC([S])OC1=O: CS(=O)(=O)C1CC([S-])OC1=O; 3.180
- CS(=O)(=O)[C]1CC(CO)OC1=O: CS(=O)(=O)[C-]1CC(CO)OC1=O; 3.186
- CS(=O)(=O)[C]1CC(O)OC1=O: CS(=O)(=O)[C-]1CC(O)OC1=O; 3.202
- CS(=O)(=O)[C]1CC(S)OC1=O: CS(=O)(=O)[C-]1CC(S)OC1=O; 3.207
- CSC1C[C](C(=O)O)C(=O)O1: CSC1C[C-](C(=O)O)C(=O)O1; 3.226
- CS(=O)(=O)C1CC([O])C(=O)O1: CS(=O)(=O)C1CC([O-])C(=O)O1; 3.290
- CS(=O)(=O)[C]1CC(F)OC1=O: CS(=O)(=O)[C-]1CC(F)OC1=O; 3.308
- CS(=O)(=O)[C]1CC(Cl)OC1=O: CS(=O)(=O)[C-]1CC(Cl)OC1=O; 3.383
- CS(=O)(=O)[C]1CC(S(C)(=O)=O)OC1=O: CS(=O)(=O)[C-]1CC(S(C)(=O)=O)OC1=O; 3.548
- CSC1CC(C([O])=O)C(=O)O1: CSC1CC(C(=O)[O-])C(=O)O1; 4.067